**Reaction enthalpies from bond strengths, calculated (gas phase, 298.15 K, bond dissociation enthalpies in kcal/mol, from a machine-learned potential, ±0.5 kcal/mol)**

CC(=O)C1CC(=O)OC1=O + [H][H] → O=C1CCC(=O)O1 + CC=O; broken C-C in CC(=O)C1CC(=O)OC1=O 77.0, H-H in [H][H] 104.1; formed C-H in O=C1CCC(=O)O1 94.6, C-H in CC=O 89.1; ΔH 181.1 - 183.7 = -2.6 kcal/mol